## Effects of one substituent, calculated (isolated molecules, 298.15 K, ±2 kJ/mol)

### Bond dissociation enthalpy

substituent	molecule	product	bond dissociation enthalpy (kJ/mol)
methoxymethyl	COCC(C)(OC)OC	COCC(C)([O])OC + [CH3]	337
methoxycarbonyl	COC(=O)C(C)(OC)OC	COC(=O)C(C)([O])OC + [CH3]	345
hydroxymethyl	COC(C)(CO)OC	[CH3] + COC(C)([O])CO	345
isopropyl	COC(C)(OC)C(C)C	[CH3] + COC(C)([O])C(C)C	346
4-methoxyphenyl	COc1ccc(C(C)(OC)OC)cc1	COc1ccc(C(C)([O])OC)cc1 + [CH3]	350
phenyl	COC(C)(OC)c1ccccc1	[CH3] + COC(C)([O])c1ccccc1	350
carboxymethyl	COC(C)(CC(=O)O)OC	[CH3] + COC(C)([O])CC(=O)O	352
fluoromethyl	COC(C)(CF)OC	[CH3] + COC(C)([O])CF	352
4-pyridyl	COC(C)(OC)c1ccncc1	[CH3] + COC(C)([O])c1ccncc1	353
propynyl	CC#CC(C)(OC)OC	CC#CC(C)([O])OC + [CH3]	353
phenoxy	COC(C)(OC)Oc1ccccc1	[CH3] + COC(C)([O])Oc1ccccc1	365
hydroxy	COC(C)(O)OC	[CH3] + COC(C)([O])O	370

substituent	molecule	product	bond dissociation enthalpy (kJ/mol)
acetamido	CC(=O)NCC(=N)[SiH3]	CC(=O)N[CH]C(=N)[SiH3] + [H]	331
methoxy	COCC(=N)[SiH3]	CO[CH]C(=N)[SiH3] + [H]	344
4-nitrophenyl	N=C([SiH3])Cc1ccc([N+](=O)[O-])cc1	N=C([SiH3])[CH]c1ccc([N+](=O)[O-])cc1 + [H]	347
dimethylamino	CN(C)CC(=N)[SiH3]	CN(C)[CH]C(=N)[SiH3] + [H]	349
dimethylphosphino	CP(C)CC(=N)[SiH3]	CP(C)[CH]C(=N)[SiH3] + [H]	364
methoxymethyl	COCCC(=N)[SiH3]	COC[CH]C(=N)[SiH3] + [H]	377
H	CC(=N)[SiH3]	[CH2]C(=N)[SiH3] + [H]	385

### Deprotonation enthalpy

substituent	molecule	product	deprotonation enthalpy (kJ/mol)
nitro	NC(C=O)C(=O)NC[N+](=O)[O-]	N[C-](C=O)C(=O)NC[N+](=O)[O-]	1376
carbamoyl	NC(=O)CNC(=O)C(N)C=O	NC(=O)CNC(=O)[C-](N)C=O	1385
trifluoromethoxy	NC(C=O)C(=O)NCOC(F)(F)F	N[C-](C=O)C(=O)NCOC(F)(F)F	1396
fluoro	NC(C=O)C(=O)NCF	N[C-](C=O)C(=O)NCF	1397
mercapto	NC(C=O)C(=O)NCS	N[C-](C=O)C(=O)NCS	1401
hydroxy	NC(C=O)C(=O)NCO	N[C-](C=O)C(=O)NCO	1401
phenyl	NC(C=O)C(=O)NCc1ccccc1	N[C-](C=O)C(=O)NCc1ccccc1	1415
dimethylamino	CN(C)CNC(=O)C(N)C=O	CN(C)CNC(=O)[C-](N)C=O	1415
4-methylphenyl	Cc1ccc(CNC(=O)C(N)C=O)cc1	Cc1ccc(CNC(=O)[C-](N)C=O)cc1	1417
ethyl	CCCNC(=O)C(N)C=O	CCCNC(=O)[C-](N)C=O	1426
methyl	CCNC(=O)C(N)C=O	CCNC(=O)[C-](N)C=O	1427
H	CNC(=O)C(N)C=O	CNC(=O)[C-](N)C=O	1428